Isomers of C12H17NO (computed, gas phase, 298.15 K, from a machine-learned potential, ±3 kJ/mol)

isomer: enthalpy above the lowest of these (kJ/mol)
CN(C)/C=C(\O)CCc1ccccc1: 43.5
N[C@@](O)(Cc1ccccc1)CC1CC1: 24.9
C=CCC[C@@](N)(O)Cc1ccccc1: 2.5
C=C(C)[C@@](N)(O)CCc1ccccc1: 0.0
Cc1ccc(C/C(O)=C/N(C)C)cc1: 39.9
Cc1ccc(C[C@@](N)(O)C2CC2)cc1: 15.2
CN(C)C/C(O)=C/Cc1ccccc1: 52.0
N[C@@](O)(CC1CCC1)c1ccccc1: 26.4